Computed conformers of COc1csnc1Oc1nn[nH]n1 (isolated molecules, atoms numbered as in the SMILES, hydrogens last, ±0.1 kcal/mol)

conformer,shape,relative energy (kcal/mol)
1,C1-O2-C3-C4 5°; N6-C7-O8-C9 -121°; C7-O8-C9-N10 16°,0.00
2,C1-O2-C3-C4 0°; N6-C7-O8-C9 119°; C7-O8-C9-N10 164°,0.49
3,C1-O2-C3-C4 -112°; N6-C7-O8-C9 -124°; C7-O8-C9-N10 -151°,2.40
4,C1-O2-C3-C4 112°; N6-C7-O8-C9 121°; C7-O8-C9-N10 -24°,2.60